Computed enthalpies of isomers (gas phase, 298.15 K):

**C9H10BNO3 (±1 kJ/mol)**

isomer: ΔH relative to the lowest isomer listed (kJ/mol)
O=C1N[C@H](B(O)O)[C@H]1c1ccccc1: 0.0
O=C1N[C@H](B(O)O)[C@@H]1c1ccccc1: 3.1

**C6H11NO4 (±2 kJ/mol)**

COC(=O)COCNC(C)=O: 0.0
CC(=O)ON1CCO[C@H](O)C1: 154.5
CC(=O)O[C@H]1CN(O)CCO1: 164.1
CON1CCO[C@H](C(=O)O)C1: 186.5

**C9H15N3O2S (±1 kJ/mol)**

CC(=O)N[C@H]1C[C@H]2CCS[C@H]2N1C(N)=O: 0.0
CC(=O)N[C@H]1C[C@@H]2CCS[C@@H]2N1C(N)=O: 4.6
CC(=O)N[C@H]1C[C@@H]2CCS[C@H]2N1C(N)=O: 54.6
CC(=O)N[C@H]1C[C@H]2CCS[C@@H]2N1C(N)=O: 54.9

**C15H20ClFN2O2S3 (±1.4 kJ/mol)**

C#C[C@H](C#N)O[C@H]1S[C@H](S)[C@]2(O)[C@@H]([C@H](Cl)[C@H](F)[C@H]2SC)N1C(C)C: 0.0
C#C[C@H](C#N)O[C@@H]1S[C@H](S)[C@]2(O)[C@@H](SC)[C@@H](F)[C@@H](Cl)[C@H]2N1C(C)C: 7.7
C#C[C@H](C#N)O[C@H]1S[C@@H](S)[C@@]2(O)[C@@H](SC)[C@H](F)[C@@H](Cl)[C@H]2N1C(C)C: 8.0
C#C[C@H](C#N)O[C@@H]1S[C@H](S)[C@]2(O)[C@H](SC)[C@H](F)[C@H](Cl)[C@@H]2N1C(C)C: 43.4

**C11H13NO (±1 kJ/mol)**

COC/C=C/C=C/c1ccncc1: 0.0
COC/C=C\C=C\c1ccncc1: 7.7
COC/C=C/C=C\c1ccncc1: 10.1
COC/C=C\C=C/c1ccncc1: 18.2

**C4H8O5Si (±1.9 kJ/mol)**

CC(=O)O[SiH2]OCC(=O)O: 0.0
O=C(O)CCO[SiH2]C(=O)O: 131.1
COC(=O)CO[SiH2]C(=O)O: 182.2

**C12H15NO (±1 kJ/mol)**

N[C@H]1CC[C@H](Cc2ccccc2)C1=O: 0.0
N[C@H]1CC[C@@H](Cc2ccccc2)C1=O: 3.0

**C17H29NO4 (±1.3 kJ/mol)**

CC[C@]1(C(=O)OC)CC[C@]2(CN)CCC[C@](C=O)(CO)[C@@]21C: 0.0
CC[C@]1(C(=O)OC)CC[C@]2(CN)CCC[C@](C=O)(CO)[C@]21C: 7.4
CC[C@]1(C(=O)OC)CC[C@]2(CN)CCC[C@@](C=O)(CO)[C@@]21C: 9.3
CC[C@]1(C(=O)OC)CC[C@]2(CN)CCC[C@@](C=O)(CO)[C@]21C: 21.1